Electron affinities of radicals (calculated, gas phase, 298.15 K, ±2 kJ/mol):

radical	anion	electron affinity (kJ/mol)
CC(C[S])CS	CC(C[S-])CS	229
CCCC(C)[CH]C(C)=O	CCCC(C)[CH-]C(C)=O	176
[CH2]C(=O)CC(C)CCC	[CH2-]C(=O)CC(C)CCC	187